## Calculated conformers of NN[C@@H]1CC[C@H](S(N)(=O)=O)C[C@H](C(N)=O)C1 (isolated molecules, atoms numbered as in the SMILES, hydrogens last, from a machine-learned potential, ±0.1 kcal/mol)

conformer: shape | ΔE (kcal/mol)
1: H17-N1-N2-C3 -94°; N1-N2-C3-C4 -173°; C5-C6-S7-N8 -61°; C6-S7-N8-H26 -112°; C11-C12-C13-N14 135° | 0.00
2: H17-N1-N2-C3 -87°; N1-N2-C3-C4 -71°; C5-C6-S7-N8 57°; C6-S7-N8-H26 -113°; C11-C12-C13-N14 84° | 0.05
3: H17-N1-N2-C3 90°; N1-N2-C3-C4 -165°; C5-C6-S7-N8 175°; C6-S7-N8-H26 -126°; C11-C12-C13-N14 160° | 0.29
4: H17-N1-N2-C3 155°; N1-N2-C3-C4 -71°; C5-C6-S7-N8 56°; C6-S7-N8-H26 -115°; C11-C12-C13-N14 -22° | 0.56
5: H17-N1-N2-C3 -155°; N1-N2-C3-C4 63°; C5-C6-S7-N8 58°; C6-S7-N8-H26 121°; C11-C12-C13-N14 81° | 1.29